Bond lengths and angles (computed, gas phase, atoms numbered as in the SMILES, hydrogens last):

**CNc1cc2c(nc1N)[C@@H](C(=O)OC(F)(F)F)[C@@H](N)NC2**

{"bond": "C1-N2", "length_angstrom": 1.449}
{"bond": "N2-C3", "length_angstrom": 1.393}
{"bond": "C3:C4", "length_angstrom": 1.380}
{"bond": "C4:C5", "length_angstrom": 1.404}
{"bond": "C5:C6", "length_angstrom": 1.380}
{"bond": "C6:N7", "length_angstrom": 1.348}
{"bond": "N7:C8", "length_angstrom": 1.315}
{"bond": "C8-N9", "length_angstrom": 1.391}
{"bond": "C6-C10", "length_angstrom": 1.515}
{"bond": "C10-C11", "length_angstrom": 1.507}
{"bond": "C11=O12", "length_angstrom": 1.197}
{"bond": "C11-O13", "length_angstrom": 1.378}
{"bond": "O13-C14", "length_angstrom": 1.369}
{"bond": "C14-F15", "length_angstrom": 1.323}
{"bond": "C14-F16", "length_angstrom": 1.321}
{"bond": "C14-F17", "length_angstrom": 1.322}
{"bond": "C10-C18", "length_angstrom": 1.538}
{"bond": "C18-N19", "length_angstrom": 1.445}
{"bond": "C18-N20", "length_angstrom": 1.458}
{"bond": "N20-C21", "length_angstrom": 1.455}
{"bond": "C8:C3", "length_angstrom": 1.419}
{"bond": "C21-C5", "length_angstrom": 1.511}
{"bond": "C1-H22", "length_angstrom": 1.095}
{"bond": "C1-H23", "length_angstrom": 1.086}
{"bond": "C1-H24", "length_angstrom": 1.089}
{"bond": "N2-H25", "length_angstrom": 1.010}
{"bond": "C4-H26", "length_angstrom": 1.082}
{"bond": "N9-H27", "length_angstrom": 1.008}
{"bond": "N9-H28", "length_angstrom": 1.009}
{"bond": "C10-H29", "length_angstrom": 1.088}
{"bond": "C18-H30", "length_angstrom": 1.093}
{"bond": "N19-H31", "length_angstrom": 1.014}
{"bond": "N19-H32", "length_angstrom": 1.011}
{"bond": "N20-H33", "length_angstrom": 1.015}
{"bond": "C21-H34", "length_angstrom": 1.090}
{"bond": "C21-H35", "length_angstrom": 1.094}

{"angle": "C1-N2-C3", "value_degrees": 118.0}
{"angle": "N2-C3-C4", "value_degrees": 125.0}
{"angle": "N2-C3-C8", "value_degrees": 117.8}
{"angle": "C4-C3-C8", "value_degrees": 117.2}
{"angle": "C3-C4-C5", "value_degrees": 120.0}
{"angle": "C4-C5-C6", "value_degrees": 117.9}
{"angle": "C4-C5-C21", "value_degrees": 120.9}
{"angle": "C6-C5-C21", "value_degrees": 121.3}
{"angle": "C5-C6-N7", "value_degrees": 123.0}
{"angle": "C5-C6-C10", "value_degrees": 121.3}
{"angle": "N7-C6-C10", "value_degrees": 115.6}
{"angle": "C6-N7-C8", "value_degrees": 118.6}
{"angle": "N7-C8-N9", "value_degrees": 118.4}
{"angle": "N7-C8-C3", "value_degrees": 123.2}

**CNc1cc2c(nc1N)[C@@H](C(=O)OC(F)(F)F)[C@H](N)NC2**

{"bond": "C1-N2", "length_angstrom": 1.449}
{"bond": "N2-C3", "length_angstrom": 1.394}
{"bond": "C3:C4", "length_angstrom": 1.380}
{"bond": "C4:C5", "length_angstrom": 1.403}
{"bond": "C5:C6", "length_angstrom": 1.378}
{"bond": "C6:N7", "length_angstrom": 1.347}
{"bond": "N7:C8", "length_angstrom": 1.316}
{"bond": "C8-N9", "length_angstrom": 1.391}
{"bond": "C6-C10", "length_angstrom": 1.508}
{"bond": "C10-C11", "length_angstrom": 1.503}
{"bond": "C11=O12", "length_angstrom": 1.190}
{"bond": "C11-O13", "length_angstrom": 1.393}
{"bond": "O13-C14", "length_angstrom": 1.363}
{"bond": "C14-F15", "length_angstrom": 1.326}
{"bond": "C14-F16", "length_angstrom": 1.324}
{"bond": "C14-F17", "length_angstrom": 1.322}
{"bond": "C10-C18", "length_angstrom": 1.540}
{"bond": "C18-N19", "length_angstrom": 1.445}
{"bond": "C18-N20", "length_angstrom": 1.451}
{"bond": "N20-C21", "length_angstrom": 1.456}
{"bond": "C8:C3", "length_angstrom": 1.418}
{"bond": "C21-C5", "length_angstrom": 1.504}
{"bond": "C1-H22", "length_angstrom": 1.095}
{"bond": "C1-H23", "length_angstrom": 1.089}
{"bond": "C1-H24", "length_angstrom": 1.086}
{"bond": "N2-H25", "length_angstrom": 1.010}
{"bond": "C4-H26", "length_angstrom": 1.082}
{"bond": "N9-H27", "length_angstrom": 1.009}
{"bond": "N9-H28", "length_angstrom": 1.010}
{"bond": "C10-H29", "length_angstrom": 1.091}
{"bond": "C18-H30", "length_angstrom": 1.099}
{"bond": "N19-H31", "length_angstrom": 1.013}
{"bond": "N19-H32", "length_angstrom": 1.011}
{"bond": "N20-H33", "length_angstrom": 1.012}
{"bond": "C21-H34", "length_angstrom": 1.090}
{"bond": "C21-H35", "length_angstrom": 1.101}

{"angle": "C1-N2-C3", "value_degrees": 118.1}
{"angle": "N2-C3-C4", "value_degrees": 124.9}
{"angle": "N2-C3-C8", "value_degrees": 117.7}
{"angle": "C4-C3-C8", "value_degrees": 117.3}
{"angle": "C3-C4-C5", "value_degrees": 119.9}
{"angle": "C4-C5-C6", "value_degrees": 117.9}
{"angle": "C4-C5-C21", "value_degrees": 121.0}
{"angle": "C6-C5-C21", "value_degrees": 121.1}
{"angle": "C5-C6-N7", "value_degrees": 123.1}
{"angle": "C5-C6-C10", "value_degrees": 121.2}
{"angle": "N7-C6-C10", "value_degrees": 115.7}
{"angle": "C6-N7-C8", "value_degrees": 118.6}
{"angle": "N7-C8-N9", "value_degrees": 118.5}
{"angle": "N7-C8-C3", "value_degrees": 123.1}

**C=C[C@@H](S/C=C\[SiH3])C(F)(F)F**

{"bond": "C1=C2", "length_angstrom": 1.332}
{"bond": "C2-C3", "length_angstrom": 1.494}
{"bond": "C3-S4", "length_angstrom": 1.830}
{"bond": "S4-C5", "length_angstrom": 1.752}
{"bond": "C5=C6", "length_angstrom": 1.341}
{"bond": "C6-Si7", "length_angstrom": 1.864}
{"bond": "C3-C8", "length_angstrom": 1.518}
{"bond": "C8-F9", "length_angstrom": 1.333}
{"bond": "C8-F10", "length_angstrom": 1.336}
{"bond": "C8-F11", "length_angstrom": 1.336}
{"bond": "C1-H12", "length_angstrom": 1.082}
{"bond": "C1-H13", "length_angstrom": 1.080}
{"bond": "C2-H14", "length_angstrom": 1.083}
{"bond": "C3-H15", "length_angstrom": 1.090}
{"bond": "C5-H16", "length_angstrom": 1.085}
{"bond": "C6-H17", "length_angstrom": 1.085}
{"bond": "Si7-H18", "length_angstrom": 1.475}
{"bond": "Si7-H19", "length_angstrom": 1.475}
{"bond": "Si7-H20", "length_angstrom": 1.476}

{"angle": "C1-C2-C3", "value_degrees": 122.7}
{"angle": "C2-C3-S4", "value_degrees": 111.2}
{"angle": "C2-C3-C8", "value_degrees": 111.5}
{"angle": "S4-C3-C8", "value_degrees": 108.1}
{"angle": "C3-S4-C5", "value_degrees": 98.6}
{"angle": "S4-C5-C6", "value_degrees": 121.8}
{"angle": "C5-C6-Si7", "value_degrees": 124.8}
{"angle": "C3-C8-F9", "value_degrees": 111.8}
{"angle": "C3-C8-F10", "value_degrees": 110.3}
{"angle": "C3-C8-F11", "value_degrees": 112.0}
{"angle": "F9-C8-F10", "value_degrees": 107.4}
{"angle": "F9-C8-F11", "value_degrees": 107.7}
{"angle": "F10-C8-F11", "value_degrees": 107.5}

**CC[C@@H]1CCC(=O)[C@@H](F)C1**

{"bond": "C1-C2", "length_angstrom": 1.523}
{"bond": "C2-C3", "length_angstrom": 1.526}
{"bond": "C3-C4", "length_angstrom": 1.529}
{"bond": "C4-C5", "length_angstrom": 1.536}
{"bond": "C5-C6", "length_angstrom": 1.503}
{"bond": "C6=O7", "length_angstrom": 1.210}
{"bond": "C6-C8", "length_angstrom": 1.521}
{"bond": "C8-F9", "length_angstrom": 1.397}
{"bond": "C8-C10", "length_angstrom": 1.515}
{"bond": "C10-C3", "length_angstrom": 1.530}
{"bond": "C1-H11", "length_angstrom": 1.090}
{"bond": "C1-H12", "length_angstrom": 1.089}
{"bond": "C1-H13", "length_angstrom": 1.089}
{"bond": "C2-H14", "length_angstrom": 1.093}
{"bond": "C2-H15", "length_angstrom": 1.094}
{"bond": "C3-H16", "length_angstrom": 1.095}
{"bond": "C4-H17", "length_angstrom": 1.089}
{"bond": "C4-H18", "length_angstrom": 1.095}
{"bond": "C5-H19", "length_angstrom": 1.087}
{"bond": "C5-H20", "length_angstrom": 1.092}
{"bond": "C8-H21", "length_angstrom": 1.088}
{"bond": "C10-H22", "length_angstrom": 1.095}
{"bond": "C10-H23", "length_angstrom": 1.091}

{"angle": "C1-C2-C3", "value_degrees": 114.0}
{"angle": "C2-C3-C4", "value_degrees": 112.4}
{"angle": "C2-C3-C10", "value_degrees": 110.2}
{"angle": "C4-C3-C10", "value_degrees": 109.9}
{"angle": "C3-C4-C5", "value_degrees": 112.1}
{"angle": "C4-C5-C6", "value_degrees": 108.8}
{"angle": "C5-C6-O7", "value_degrees": 124.6}
{"angle": "C5-C6-C8", "value_degrees": 113.9}
{"angle": "O7-C6-C8", "value_degrees": 121.3}
{"angle": "C6-C8-F9", "value_degrees": 107.8}
{"angle": "C6-C8-C10", "value_degrees": 109.6}
{"angle": "F9-C8-C10", "value_degrees": 108.7}
{"angle": "C8-C10-C3", "value_degrees": 111.8}

**CC[C@@H]1CCC(=O)[C@H](F)C1**

{"bond": "C1-C2", "length_angstrom": 1.522}
{"bond": "C2-C3", "length_angstrom": 1.526}
{"bond": "C3-C4", "length_angstrom": 1.527}
{"bond": "C4-C5", "length_angstrom": 1.531}
{"bond": "C5-C6", "length_angstrom": 1.510}
{"bond": "C6=O7", "length_angstrom": 1.206}
{"bond": "C6-C8", "length_angstrom": 1.519}
{"bond": "C8-F9", "length_angstrom": 1.373}
{"bond": "C8-C10", "length_angstrom": 1.520}
{"bond": "C10-C3", "length_angstrom": 1.528}
{"bond": "C1-H11", "length_angstrom": 1.089}
{"bond": "C1-H12", "length_angstrom": 1.089}
{"bond": "C1-H13", "length_angstrom": 1.091}
{"bond": "C2-H14", "length_angstrom": 1.092}
{"bond": "C2-H15", "length_angstrom": 1.094}
{"bond": "C3-H16", "length_angstrom": 1.098}
{"bond": "C4-H17", "length_angstrom": 1.091}
{"bond": "C4-H18", "length_angstrom": 1.094}
{"bond": "C5-H19", "length_angstrom": 1.094}
{"bond": "C5-H20", "length_angstrom": 1.087}
{"bond": "C8-H21", "length_angstrom": 1.095}
{"bond": "C10-H22", "length_angstrom": 1.089}
{"bond": "C10-H23", "length_angstrom": 1.094}

{"angle": "C1-C2-C3", "value_degrees": 114.2}
{"angle": "C2-C3-C4", "value_degrees": 110.8}
{"angle": "C2-C3-C10", "value_degrees": 112.1}
{"angle": "C4-C3-C10", "value_degrees": 109.7}
{"angle": "C3-C4-C5", "value_degrees": 112.0}
{"angle": "C4-C5-C6", "value_degrees": 110.2}
{"angle": "C5-C6-O7", "value_degrees": 124.0}
{"angle": "C5-C6-C8", "value_degrees": 113.2}
{"angle": "O7-C6-C8", "value_degrees": 122.7}
{"angle": "C6-C8-F9", "value_degrees": 110.7}
{"angle": "C6-C8-C10", "value_degrees": 110.4}
{"angle": "F9-C8-C10", "value_degrees": 110.1}
{"angle": "C8-C10-C3", "value_degrees": 111.5}

**C/N=C(/CCCl)[Si](C)(C)C**

{"bond": "C1-N2", "length_angstrom": 1.449}
{"bond": "N2=C3", "length_angstrom": 1.280}
{"bond": "C3-C4", "length_angstrom": 1.516}
{"bond": "C4-C5", "length_angstrom": 1.512}
{"bond": "C5-Cl6", "length_angstrom": 1.793}
{"bond": "C3-Si7", "length_angstrom": 1.920}
{"bond": "Si7-C8", "length_angstrom": 1.869}
{"bond": "Si7-C9", "length_angstrom": 1.869}
{"bond": "Si7-C10", "length_angstrom": 1.870}
{"bond": "C1-H11", "length_angstrom": 1.089}
{"bond": "C1-H12", "length_angstrom": 1.092}
{"bond": "C1-H13", "length_angstrom": 1.090}
{"bond": "C4-H14", "length_angstrom": 1.093}
{"bond": "C4-H15", "length_angstrom": 1.093}
{"bond": "C5-H16", "length_angstrom": 1.084}
{"bond": "C5-H17", "length_angstrom": 1.084}
{"bond": "C8-H18", "length_angstrom": 1.090}
{"bond": "C8-H19", "length_angstrom": 1.090}
{"bond": "C8-H20", "length_angstrom": 1.092}
{"bond": "C9-H21", "length_angstrom": 1.091}
{"bond": "C9-H22", "length_angstrom": 1.092}
{"bond": "C9-H23", "length_angstrom": 1.089}
{"bond": "C10-H24", "length_angstrom": 1.092}
{"bond": "C10-H25", "length_angstrom": 1.089}
{"bond": "C10-H26", "length_angstrom": 1.091}

{"angle": "C1-N2-C3", "value_degrees": 120.3}
{"angle": "N2-C3-C4", "value_degrees": 116.1}
{"angle": "N2-C3-Si7", "value_degrees": 127.9}
{"angle": "C4-C3-Si7", "value_degrees": 116.0}
{"angle": "C3-C4-C5", "value_degrees": 113.2}
{"angle": "C4-C5-Cl6", "value_degrees": 109.7}
{"angle": "C3-Si7-C8", "value_degrees": 107.7}
{"angle": "C3-Si7-C9", "value_degrees": 110.3}
{"angle": "C3-Si7-C10", "value_degrees": 110.6}
{"angle": "C8-Si7-C9", "value_degrees": 108.2}
{"angle": "C8-Si7-C10", "value_degrees": 108.2}
{"angle": "C9-Si7-C10", "value_degrees": 111.7}